## Conformers (calculated, isolated molecules, atoms numbered as in the SMILES, hydrogens last, from a machine-learned potential, ±0.004 eV)

### COC(=O)[C@@H](c1nocc1CCO)N(C(C)=O)[C@H](O)C1CCCC1

{"conformer": "1", "shape": "C1-O2-C3-O4 -1°; O2-C3-C5-C6 62°; C3-C5-C6-N7 -153°; C9-C10-C11-C12 -28°; C10-C11-C12-O13 62°; hydrogen bond O19-H···O4 2.02 Å", "delta_e_ev": 0.000}
{"conformer": "2", "shape": "C1-O2-C3-O4 2°; O2-C3-C5-C6 49°; C3-C5-C6-N7 65°; C9-C10-C11-C12 60°; C10-C11-C12-O13 -64°; hydrogen bond O19-H···N7 2.11 Å", "delta_e_ev": 0.019}
{"conformer": "3", "shape": "C1-O2-C3-O4 -7°; O2-C3-C5-C6 -163°; C3-C5-C6-N7 43°; C9-C10-C11-C12 97°; C10-C11-C12-O13 -63°; hydrogen bond O19-H···N7 1.98 Å", "delta_e_ev": 0.113}
{"conformer": "4", "shape": "C1-O2-C3-O4 -1°; O2-C3-C5-C6 -166°; C3-C5-C6-N7 111°; C9-C10-C11-C12 96°; C10-C11-C12-O13 63°; hydrogen bond O19-H···O17 1.79 Å", "delta_e_ev": 0.113}
{"conformer": "5", "shape": "C1-O2-C3-O4 -1°; O2-C3-C5-C6 -174°; C3-C5-C6-N7 125°; C9-C10-C11-C12 32°; C10-C11-C12-O13 65°", "delta_e_ev": 0.171}

### COC(=O)CC(=O)c1ccc(C(F)(F)F)cc1

{"conformer": "1", "shape": "C1-O2-C3-O4 -1°; O2-C3-C5-C6 -49°; C3-C5-C6-O7 121°; C5-C6-C8-C9 171°; C10-C11-C12-F13 160°", "delta_e_ev": 0.000}
{"conformer": "2", "shape": "C1-O2-C3-O4 -1°; O2-C3-C5-C6 -48°; C3-C5-C6-O7 121°; C5-C6-C8-C9 -9°; C10-C11-C12-F13 83°", "delta_e_ev": 0.001}
{"conformer": "3", "shape": "C1-O2-C3-O4 4°; O2-C3-C5-C6 83°; C3-C5-C6-O7 0°; C5-C6-C8-C9 -1°; C10-C11-C12-F13 148°", "delta_e_ev": 0.024}
{"conformer": "4", "shape": "C1-O2-C3-O4 -1°; O2-C3-C5-C6 -179°; C3-C5-C6-O7 108°; C5-C6-C8-C9 177°; C10-C11-C12-F13 139°", "delta_e_ev": 0.035}
{"conformer": "5", "shape": "C1-O2-C3-O4 0°; O2-C3-C5-C6 169°; C3-C5-C6-O7 -105°; C5-C6-C8-C9 -1°; C10-C11-C12-F13 88°", "delta_e_ev": 0.036}

### O=C(Cc1ccc[nH]1)c1ccc2cccnc2c1

{"conformer": "1", "shape": "O1-C2-C3-C4 -86°; C2-C3-C4-C5 -126°; O1-C2-C9-C10 -10°", "delta_e_ev": 0.000}
{"conformer": "2", "shape": "O1-C2-C3-C4 -84°; C2-C3-C4-C5 -129°; O1-C2-C9-C10 -9°", "delta_e_ev": 0.000}
{"conformer": "3", "shape": "O1-C2-C3-C4 0°; C2-C3-C4-C5 179°; O1-C2-C9-C10 0°; hydrogen bond N8-H···O1 2.02 Å", "delta_e_ev": 0.027}
{"conformer": "4", "shape": "O1-C2-C3-C4 -87°; C2-C3-C4-C5 -129°; O1-C2-C9-C10 163°", "delta_e_ev": 0.043}

### FC(F)(F)O[C@@H]1CS[C@@H](Cl)C1

{"conformer": "1", "shape": "F1-C2-O5-C6 -64°; C2-O5-C6-C7 -92°", "delta_e_ev": 0.000}
{"conformer": "2", "shape": "F1-C2-O5-C6 -177°; C2-O5-C6-C7 -145°", "delta_e_ev": 0.007}
{"conformer": "3", "shape": "F1-C2-O5-C6 -63°; C2-O5-C6-C7 -98°", "delta_e_ev": 0.047}
{"conformer": "4", "shape": "F1-C2-O5-C6 -176°; C2-O5-C6-C7 -142°", "delta_e_ev": 0.055}

### FC(F)(F)O[C@@H]1CS[C@H](Cl)C1

{"conformer": "1", "shape": "F1-C2-O5-C6 177°; C2-O5-C6-C7 -95°", "delta_e_ev": 0.000}
{"conformer": "2", "shape": "F1-C2-O5-C6 -56°; C2-O5-C6-C7 -142°", "delta_e_ev": 0.009}
{"conformer": "3", "shape": "F1-C2-O5-C6 -57°; C2-O5-C6-C7 -147°", "delta_e_ev": 0.017}
{"conformer": "4", "shape": "F1-C2-O5-C6 -63°; C2-O5-C6-C7 -98°", "delta_e_ev": 0.020}

### Cc1c[nH]c(Cc2ccccc2)n1

{"conformer": "1", "shape": "N4-C5-C6-C7 -26°; C5-C6-C7-C8 101°", "delta_e_ev": 0.000}
{"conformer": "2", "shape": "N4-C5-C6-C7 46°; C5-C6-C7-C8 -129°", "delta_e_ev": 0.010}
{"conformer": "3", "shape": "N4-C5-C6-C7 -56°; C5-C6-C7-C8 129°", "delta_e_ev": 0.014}
{"conformer": "4", "shape": "N4-C5-C6-C7 -58°; C5-C6-C7-C8 123°", "delta_e_ev": 0.015}